Computed proton affinities (isolated molecules, 298.15 K, ±2 kJ/mol):

**CCc1cc(C)no1**

{"ion_formed": "CCc1cc(C)[nH+]o1", "atom": "N", "proton_affinity_kj_per_mol": 899.2}

**Cc1ccc(CP)cc1**

{"ion_formed": "Cc1ccc(C[PH3+])cc1", "atom": "P", "proton_affinity_kj_per_mol": 879.8}

**CCCC(=S)OC**

{"ion_formed": "CCCC(=[SH+])OC", "atom": "S", "proton_affinity_kj_per_mol": 859.4}
{"ion_formed": "CCCC(=S)[OH+]C", "atom": "O", "proton_affinity_kj_per_mol": 740.2}

**O=S(=O)(NCCO)c1nnsn1**

{"ion_formed": "O=S(=O)(NCCO)c1nsn[nH+]1", "atom": "N", "proton_affinity_kj_per_mol": 860.5}
{"ion_formed": "O=S(=O)(NCC[OH2+])c1nnsn1", "atom": "O", "proton_affinity_kj_per_mol": 829.8}
{"ion_formed": "O=S(=O)(NCCO)c1nns[nH+]1", "atom": "N", "proton_affinity_kj_per_mol": 824.5}
{"ion_formed": "O=S(=[OH+])(NCCO)c1nnsn1", "atom": "O", "proton_affinity_kj_per_mol": 801.3}
{"ion_formed": "O=S(=O)(NCCO)c1n[nH+]sn1", "atom": "N", "proton_affinity_kj_per_mol": 798.4}

**O=C(O)C1CCSCC1**

{"ion_formed": "O=C(O)C1CC[SH+]CC1", "atom": "S", "proton_affinity_kj_per_mol": 853.6}

**CC(C)Oc1cccs1**

{"ion_formed": "CC(C)[OH+]c1cccs1", "atom": "O", "proton_affinity_kj_per_mol": 796.7}

**CSCOC(=O)c1cccc(C(F)(F)F)c1**

{"ion_formed": "CSCOC(=[OH+])c1cccc(C(F)(F)F)c1", "atom": "O", "proton_affinity_kj_per_mol": 842.7}
{"ion_formed": "C[SH+]COC(=O)c1cccc(C(F)(F)F)c1", "atom": "S", "proton_affinity_kj_per_mol": 806.9}
{"ion_formed": "CSC[OH+]C(=O)c1cccc(C(F)(F)F)c1", "atom": "O", "proton_affinity_kj_per_mol": 755.5}